# Heats of reaction, calculated (isolated molecules, 298.15 K, from a machine-learned potential, ±4 kJ/mol)

reaction	ΔH (kJ/mol)
CS(=O)(=O)c1cnccc1C(F)(F)F + nitric acid (O[N+](=O)[O-]) = CS(=O)(=O)c1cnc([N+](=O)[O-])cc1C(F)(F)F + water (O)	-104.0
CC(C)(C)c1cc2ccc(CN)cc2o1 + chlorine (ClCl) = CC(C)(C)c1cc2ccc(CN)c(Cl)c2o1 + hydrogen chloride (Cl)	-120.9